Electron affinities of radicals (calculated, isolated molecules, 298.15 K, machine-learned potential, ±0.6 kcal/mol)

| radical | anion | electron affinity (kcal/mol) |
| --- | --- | --- |
| CN(C)[C]1CC(N(C)C)CCC1=O | CN(C)[C-]1CC(N(C)C)CCC1=O | 31.3 |
| COC(=O)C1CC([NH])CCC1=O | COC(=O)C1CC([NH-])CCC1=O | 34.5 |
| CN(C)C1C[CH]C(=O)CC1 | CN(C)C1C[CH-]C(=O)CC1 | 38.4 |
| CN(C)C1CCC(=O)[C](F)C1 | CN(C)C1CCC(=O)[C-](F)C1 | 38.8 |
| CN(C)C1CCC(=O)[C](S)C1 | CN(C)C1CCC(=O)[C-](S)C1 | 39.3 |
| CN(C)C1C[CH]C(=O)C(N(C)C)C1 | CN(C)C1C[CH-]C(=O)C(N(C)C)C1 | 42.9 |
| COC(=O)C1CC(C)C[CH]C1=O | COC(=O)C1CC(C)C[CH-]C1=O | 43.7 |
| COC(=O)C1CC(C(C)(C)C)C[CH]C1=O | COC(=O)C1CC(C(C)(C)C)C[CH-]C1=O | 44.1 |
| COC(=O)C1CC(C2CC2)C[CH]C1=O | COC(=O)C1CC(C2CC2)C[CH-]C1=O | 44.2 |
| COC(=O)C1C[C](C(N)=O)CCC1=O | COC(=O)C1C[C-](C(N)=O)CCC1=O | 44.6 |
| CN(C)C1CCC(=O)[C](Cl)C1 | CN(C)C1CCC(=O)[C-](Cl)C1 | 44.7 |
| COC(=O)C1CC(N)C[CH]C1=O | COC(=O)C1CC(N)C[CH-]C1=O | 45.4 |
| CN(C)C1C[CH]C(=O)C(F)C1 | CN(C)C1C[CH-]C(=O)C(F)C1 | 45.5 |
| CN(C)C1C[CH]C(=O)C(Cl)C1 | CN(C)C1C[CH-]C(=O)C(Cl)C1 | 45.6 |
| COC(=O)C1CC(C(=O)O)C[CH]C1=O | COC(=O)C1CC(C(=O)O)C[CH-]C1=O | 48.8 |
| COC(=O)C1C[C](C(=O)O)CCC1=O | COC(=O)C1C[C-](C(=O)O)CCC1=O | 48.9 |
| COC(=O)C1CC(C(N)=O)C[CH]C1=O | COC(=O)C1CC(C(N)=O)C[CH-]C1=O | 50.6 |
| CN(C)C1C[CH]C(=O)C([N+](=O)[O-])C1 | CN(C)C1C[CH-]C(=O)C([N+](=O)[O-])C1 | 53.0 |
| COC(=O)[C]1CC(C)CCC1=O | COC(=O)[C-]1CC(C)CCC1=O | 57.3 |
| COC(=O)[C]1CC(C2CC2)CCC1=O | COC(=O)[C-]1CC(C2CC2)CCC1=O | 57.6 |
| COC(=O)[C]1CC(C(C)(C)C)CCC1=O | COC(=O)[C-]1CC(C(C)(C)C)CCC1=O | 57.7 |
| COC(=O)[C]1CC(N)CCC1=O | COC(=O)[C-]1CC(N)CCC1=O | 59.5 |
| CN(C)C1CCC(=O)C([S])C1 | CN(C)C1CCC(=O)C([S-])C1 | 61.0 |
| COC(=O)[C]1CC(C(N)=O)CCC1=O | COC(=O)[C-]1CC(C(N)=O)CCC1=O | 62.5 |
| COC(=O)[C]1CC(C(=O)O)CCC1=O | COC(=O)[C-]1CC(C(=O)O)CCC1=O | 62.7 |
| COC(=O)C1CC(C([NH])=O)CCC1=O | COC(=O)C1CC(C([NH-])=O)CCC1=O | 78.1 |
| COC(=O)C1CC(C([O])=O)CCC1=O | COC(=O)C1CC(C(=O)[O-])CCC1=O | 90.6 |